Conformers of N#Cc1ccc(C/C=C\[N+](=O)[O-])cc1, calculated (gas phase, atoms numbered as in the SMILES, hydrogens last, ±0.004 eV):

conformer,shape,energy above the lowest (eV)
1,C5-C6-C7-C8 100°; C6-C7-C8-C9 108°; C8-C9-N10-O11 -24°,0.000
2,C5-C6-C7-C8 87°; C6-C7-C8-C9 105°; C8-C9-N10-O11 160°,0.004
3,C5-C6-C7-C8 -87°; C6-C7-C8-C9 168°; C8-C9-N10-O11 -171°,0.032
4,C5-C6-C7-C8 81°; C6-C7-C8-C9 -150°; C8-C9-N10-O11 -19°,0.033